## Tautomeric equilibria, computed (gas phase, 298.15 K, from a machine-learned potential, ±1.9 kJ/mol)

{"tautomer_a": "C#Cc1ccc2c(c1)=NC(=O)CC=2", "tautomer_b": "C#Cc1ccc2ccc(O)nc2c1", "delta_h_a_to_b_kj_per_mol": -149.2, "delta_g_a_to_b_kj_per_mol": -144.7, "b_at_equilibrium": ">99"}
{"tautomer_a": "C#Cc1ccc2ccc(=O)[nH]c2c1", "tautomer_b": "C#Cc1ccc2ccc(O)nc2c1", "delta_h_a_to_b_kj_per_mol": 11.5, "delta_g_a_to_b_kj_per_mol": 12.4, "b_at_equilibrium": "<1"}
{"tautomer_a": "C=C1C=NC(C2CC2)=CN1", "tautomer_b": "Cc1cnc(C2CC2)cn1", "delta_h_a_to_b_kj_per_mol": -105.3, "delta_g_a_to_b_kj_per_mol": -105.8, "b_at_equilibrium": ">99"}
{"tautomer_a": "C=CCC(CC)OC(=C)O", "tautomer_b": "C=CCC(CC)OC(C)=O", "delta_h_a_to_b_kj_per_mol": -113.7, "delta_g_a_to_b_kj_per_mol": -115.5, "b_at_equilibrium": ">99"}
{"tautomer_a": "CN(C=[N+]([O-])O)C(=O)CCl", "tautomer_b": "CN(C[N+](=O)[O-])C(=O)CCl", "delta_h_a_to_b_kj_per_mol": -55.7, "delta_g_a_to_b_kj_per_mol": -53.5, "b_at_equilibrium": ">99"}
{"tautomer_a": "CN(C=[N+]([O-])O)C(O)=CCl", "tautomer_b": "CN(C[N+](=O)[O-])C(=O)CCl", "delta_h_a_to_b_kj_per_mol": -146.1, "delta_g_a_to_b_kj_per_mol": -147.9, "b_at_equilibrium": ">99"}
{"tautomer_a": "CN(C[N+](=O)[O-])C(O)=CCl", "tautomer_b": "CN(C[N+](=O)[O-])C(=O)CCl", "delta_h_a_to_b_kj_per_mol": -75.7, "delta_g_a_to_b_kj_per_mol": -76.9, "b_at_equilibrium": ">99"}